Bonds broken and formed, calculated (isolated molecules, 298.15 K, bond dissociation enthalpies in kJ/mol, ±3 kJ/mol)

CC(C)(C)C1C(=O)NC(=O)C1c1ccccc1 + bromine, BrBr → CC(C)(C)Br + O=C1NC(=O)C(c2ccccc2)C1Br
Broken: C-C in CC(C)(C)C1C(=O)NC(=O)C1c1ccccc1 341, Br-Br in bromine, BrBr 192
Formed: C-Br in CC(C)(C)Br 297, C-Br in O=C1NC(=O)C(c2ccccc2)C1Br 254
ΔH = 533 - 551 = -18 kJ/mol

CCC1CC(=O)N(SC)C1 + chlorine, ClCl → CSN1CC(C(C)Cl)CC1=O + hydrogen chloride, Cl
Broken: C-H in CCC1CC(=O)N(SC)C1 415, Cl-Cl in chlorine, ClCl 242
Formed: C-Cl in CSN1CC(C(C)Cl)CC1=O 358, H-Cl in hydrogen chloride, Cl 431
ΔH = 657 - 789 = -132 kJ/mol